Calculated conformers of N#Cc1ccc(CC(=O)OC(=O)CB(O)O)cc1 (isolated molecules, atoms numbered as in the SMILES, hydrogens last, ±0.004 eV)

{"conformer": "1", "shape": "C5-C6-C7-C8 107°; C6-C7-C8-O9 131°; C7-C8-O10-C11 -47°; C8-O10-C11-O12 -15°; O10-C11-C13-B14 -60°", "energy_above_the_lowest_ev": 0.000}
{"conformer": "2", "shape": "C5-C6-C7-C8 -98°; C6-C7-C8-O9 -101°; C7-C8-O10-C11 -168°; C8-O10-C11-O12 -127°; O10-C11-C13-B14 -126°; hydrogen bond O16-H···O12 2.13 Å", "energy_above_the_lowest_ev": 0.019}
{"conformer": "3", "shape": "C5-C6-C7-C8 -83°; C6-C7-C8-O9 -101°; C7-C8-O10-C11 -171°; C8-O10-C11-O12 -162°; O10-C11-C13-B14 -79°", "energy_above_the_lowest_ev": 0.109}